# Reaction thermochemistry, computed (isolated molecules, 298.15 K, ±3 kJ/mol)

| reaction | type | heat of reaction (kJ/mol) |
| --- | --- | --- |
| CC(=O)NC1CCN(N(C)C)CC1 + chlorine (ClCl) -> CC(=O)NC1CCN(N(C)C)CC1Cl + hydrogen chloride (Cl) | chlorination of a saturated carbon | -141.1 |
| CC(=O)NC1CCN(N(C)C)CC1 + chlorine (ClCl) -> CN(C)N1CCC(NC(=O)CCl)CC1 + hydrogen chloride (Cl) | chlorination of a saturated carbon | -123.2 |